**Isomers of C10H19NSi (calculated, isolated molecules, 298.15 K, ±0.01 eV)**

{"isomer": "C=C/C=C/N[C@H](C=C)[Si](C)(C)C", "delta_h_relative_to_the_lowest_isomer_listed_ev": 0.000}
{"isomer": "C=C/C=C\\N[C@H](C=C)[Si](C)(C)C", "delta_h_relative_to_the_lowest_isomer_listed_ev": 0.039}